Reaction energies, computed (isolated molecules, 298.15 K, ±0.4 to 1 kcal/mol)

reaction	reaction enthalpy (kcal/mol)	ΔG (kcal/mol)
CSCC(=O)SCc1ccc(C#N)cc1 + hydrogen peroxide (OO) -> CS(=O)CC(=O)SCc1ccc(C#N)cc1 + water (O)	-50.1	-48.5
CSCC(=O)SCc1ccc(C#N)cc1 + chlorine (ClCl) -> CSC(Cl)C(=O)SCc1ccc(C#N)cc1 + hydrogen chloride (Cl)	-25.8	-24.8
CSCC(=O)SCc1ccc(C#N)cc1 + nitric acid (O[N+](=O)[O-]) -> CSCC(=O)SCc1ccc(C#N)cc1[N+](=O)[O-] + water (O)	-25.4	-23.6
CSCC(=O)SCc1ccc(C#N)cc1 + chlorine (ClCl) -> CSCC(=O)SCc1ccc(C#N)c(Cl)c1 + hydrogen chloride (Cl)	-27.0	-26.2
CC#CC=C(C)O + chlorine (ClCl) -> CC(O)=CC#CCCl + hydrogen chloride (Cl)	-24.3	-23.4
CC#CC=C(C)O + hydrogen ([H][H]) -> CC#CCC(C)O	-18.9	-10.2
CC#CC=C(C)O + chlorine (ClCl) -> CC#CC=C(O)CCl + hydrogen chloride (Cl)	-25.0	-24.7
CC#CC=C(C)O + hydrogen bromide (Br) -> CC#CC(Br)C(C)O	-5.1	5.6
CC(=O)OC(CCC#N)CC(N)=O + chlorine (ClCl) -> CC(=O)OC(CCC#N)C(Cl)C(N)=O + hydrogen chloride (Cl)	-25.5	-25.3
CC(=O)OC(CCC#N)CC(N)=O + water (O) -> acetic acid (CC(=O)O) + N#CCCC(O)CC(N)=O	0.0	-0.8
CC(=O)OC(CCC#N)CC(N)=O + methane (C) -> CC(=O)OC(C)CC(N)=O + CCC#N	2.3	-0.3
CC(=O)OC(CCC#N)CC(N)=O + water (O) -> CC(=O)OC(CCC(N)=O)CC(N)=O	-17.3	-5.9
CC(=O)Oc1cc(=O)c2ccccc2o1 + nitric acid (O[N+](=O)[O-]) -> CC(=O)Oc1cc(=O)c2cc([N+](=O)[O-])ccc2o1 + water (O)	-28.7	-27.1
CC(=O)Oc1cc(=O)c2ccccc2o1 + chlorine (ClCl) -> CC(=O)Oc1cc(=O)c2c(Cl)cccc2o1 + hydrogen chloride (Cl)	-23.1	-22.6
CC(=O)Oc1cc(=O)c2ccccc2o1 + chlorine (ClCl) -> O=C(CCl)Oc1cc(=O)c2ccccc2o1 + hydrogen chloride (Cl)	-21.8	-20.8
CC(=O)Oc1cc(=O)c2ccccc2o1 + nitric acid (O[N+](=O)[O-]) -> CC(=O)Oc1cc(=O)c2ccc([N+](=O)[O-])cc2o1 + water (O)	-28.2	-26.7
N#CCC(=O)C(=O)C#N + methanol (CO) -> COC(O)(C#N)C(=O)CC#N	-18.1	-4.9
N#CCC(=O)C(=O)C#N + water (O) -> N#CCC(=O)C(O)(O)C#N	-12.1	-0.4
N#CCC(=O)C(=O)C#N + methane (C) -> hydrogen cyanide (C#N) + CCC(=O)C(=O)C#N	2.1	1.8
N#CCC(=O)C(=O)C#N + water (O) -> N#CCC(O)(O)C(=O)C#N	-12.2	-0.3
C=CC(C#CC)SC=Cc1ccc([N+](=O)[O-])cc1 + bromine (BrBr) -> C=CC(C#CC)SC(Br)C(Br)c1ccc([N+](=O)[O-])cc1	-21.7	-9.4
C=CC(C#CC)SC=Cc1ccc([N+](=O)[O-])cc1 + water (O) -> CC#CC(SC=Cc1ccc([N+](=O)[O-])cc1)C(C)O	-13.1	-1.6
C=CC(C#CC)SC=Cc1ccc([N+](=O)[O-])cc1 + hydrogen bromide (Br) -> C=CC(C#CC)SC(Br)Cc1ccc([N+](=O)[O-])cc1	-12.9	-1.5
C=CC(C#CC)SC=Cc1ccc([N+](=O)[O-])cc1 + hydrogen bromide (Br) -> CC#CC(CCBr)SC=Cc1ccc([N+](=O)[O-])cc1	-17.8	-6.4
FC(F)C=Cc1ccccc1 + water (O) -> OC(CC(F)F)c1ccccc1	-10.2	1.4
FC(F)C=Cc1ccccc1 + chlorine (ClCl) -> FC(F)C=Cc1ccc(Cl)cc1 + hydrogen chloride (Cl)	-29.1	-28.6
FC(F)C=Cc1ccccc1 + chlorine (ClCl) -> FC(F)C=Cc1cccc(Cl)c1 + hydrogen chloride (Cl)	-29.0	-28.4
FC(F)C=Cc1ccccc1 + hydrogen bromide (Br) -> FC(F)C(Br)Cc1ccccc1	-13.9	-2.6
CC(C)CC#CCc1ccccc1 + chlorine (ClCl) -> CC(C)(Cl)CC#CCc1ccccc1 + hydrogen chloride (Cl)	-33.7	-32.5
CC(C)CC#CCc1ccccc1 + chlorine (ClCl) -> CC(CCl)CC#CCc1ccccc1 + hydrogen chloride (Cl)	-30.4	-29.1
CC(C)CC#CCc1ccccc1 + nitric acid (O[N+](=O)[O-]) -> CC(C)CC#CCc1ccc([N+](=O)[O-])cc1 + water (O)	-31.4	-29.8
CC(C)CC#CCc1ccccc1 + chlorine (ClCl) -> CC(C)CC#CCc1ccc(Cl)cc1 + hydrogen chloride (Cl)	-29.5	-28.8
SC=CCCl + 1,3-butadiene (C=CC=C) -> SC1CC=CCC1CCl	-41.6	-26.1
SC=CCCl + chlorine (ClCl) -> SC=CC(Cl)Cl + hydrogen chloride (Cl)	-26.5	-26.0
SC=CCCl + methane (C) -> CC=CS + chloromethane (CCl)	3.4	2.2
SC=CCCl + bromine (BrBr) -> SC(Br)C(Br)CCl	-26.1	-14.1
C=Cc1c[nH]c2cc(C(N)=O)ccc12 + chlorine (ClCl) -> C=Cc1c[nH]c2cc(C(N)=O)c(Cl)cc12 + hydrogen chloride (Cl)	-26.5	-25.7
C=Cc1c[nH]c2cc(C(N)=O)ccc12 + nitric acid (O[N+](=O)[O-]) -> C=Cc1c([N+](=O)[O-])[nH]c2cc(C(N)=O)ccc12 + water (O)	-28.4	-26.6
C=Cc1c[nH]c2cc(C(N)=O)ccc12 + hydrogen ([H][H]) -> CCc1c[nH]c2cc(C(N)=O)ccc12	-27.8	-19.2
C=Cc1c[nH]c2cc(C(N)=O)ccc12 + hydrogen chloride (Cl) -> NC(=O)c1ccc2c(CCCl)c[nH]c2c1	-12.8	-2.2
O=S(=O)(NC1CCCC1)c1cnncn1 + chlorine (ClCl) -> O=S(=O)(NC1CCCC1)c1cnnc(Cl)n1 + hydrogen chloride (Cl)	-27.8	-26.9
O=S(=O)(NC1CCCC1)c1cnncn1 + chlorine (ClCl) -> O=S(=O)(NC1(Cl)CCCC1)c1cnncn1 + hydrogen chloride (Cl)	-32.4	-30.8
O=S(=O)(NC1CCCC1)c1cnncn1 + chlorine (ClCl) -> O=S(=O)(NC1CCCC1)c1ncnnc1Cl + hydrogen chloride (Cl)	-24.7	-24.0
O=S(=O)(NC1CCCC1)c1cnncn1 + nitric acid (O[N+](=O)[O-]) -> O=[N+]([O-])c1nncc(S(=O)(=O)NC2CCCC2)n1 + water (O)	-20.8	-19.4
NC=CCc1ccccc1 + nitric acid (O[N+](=O)[O-]) -> NC=CCc1cccc([N+](=O)[O-])c1 + water (O)	-30.8	-29.3
NC=CCc1ccccc1 + nitric acid (O[N+](=O)[O-]) -> NC=CCc1ccccc1[N+](=O)[O-] + water (O)	-29.7	-27.7
NC=CCc1ccccc1 + bromine (BrBr) -> NC(Br)C(Br)Cc1ccccc1	-30.9	-18.8
NC=CCc1ccccc1 + chlorine (ClCl) -> NC=CCc1ccccc1Cl + hydrogen chloride (Cl)	-29.9	-29.2